Calculated conformers (isolated molecules, atoms numbered as in the SMILES, hydrogens last, ±0.004 eV)

CCC#CCC(C)=O:

conformer  shape              ΔE (eV)
1          C4-C5-C6-C7 38°    0.000
2          C4-C5-C6-C7 39°    0.003
3          C4-C5-C6-C7 43°    0.004
4          C4-C5-C6-C7 -179°  0.052
5          C4-C5-C6-C7 -179°  0.057

COP(=O)(OC)OCCC(C)=O:

conformer  shape                                                                                        ΔE (eV)
1          C1-O2-P3-O4 53°; O2-P3-O5-C6 171°; O2-P3-O7-C8 54°; P3-O7-C8-C9 162°; O7-C8-C9-C10 -69°      0.000
2          C1-O2-P3-O4 44°; O2-P3-O5-C6 -75°; O2-P3-O7-C8 -51°; P3-O7-C8-C9 162°; O7-C8-C9-C10 -69°     0.000
3          C1-O2-P3-O4 -38°; O2-P3-O5-C6 55°; O2-P3-O7-C8 76°; P3-O7-C8-C9 85°; O7-C8-C9-C10 178°       0.042
4          C1-O2-P3-O4 41°; O2-P3-O5-C6 -86°; O2-P3-O7-C8 174°; P3-O7-C8-C9 -173°; O7-C8-C9-C10 -178°   0.059
5          C1-O2-P3-O4 -180°; O2-P3-O5-C6 -179°; O2-P3-O7-C8 129°; P3-O7-C8-C9 172°; O7-C8-C9-C10 -68°  0.062

O[C@@H](Br)/C=C\c1ccc(F)cc1:

conformer  shape                                                   ΔE (eV)
1          H13-O1-C2-Br3 62°; O1-C2-C4-C5 138°; C4-C5-C6-C7 39°    0.000
2          H13-O1-C2-Br3 -70°; O1-C2-C4-C5 135°; C4-C5-C6-C7 37°   0.027
3          H13-O1-C2-Br3 -80°; O1-C2-C4-C5 -25°; C4-C5-C6-C7 134°  0.067

NC(=O)CNC(=O)NCC(N)=O:

conformer  shape                                                                                                                                                      ΔE (eV)
1          H13-N1-C2-O3 -173°; N1-C2-C4-N5 -72°; C2-C4-N5-C6 81°; C4-N5-C6-O7 4°; N5-C6-N8-C9 -177°; hydrogen bond N1-H···O7 2.06 Å; hydrogen bond N11-H···O7 2.05 Å  0.000
2          H13-N1-C2-O3 3°; N1-C2-C4-N5 -174°; C2-C4-N5-C6 -157°; C4-N5-C6-O7 -9°; N5-C6-N8-C9 175°; hydrogen bond N11-H···O7 2.02 Å                                  0.015
3          H13-N1-C2-O3 3°; N1-C2-C4-N5 -13°; C2-C4-N5-C6 85°; C4-N5-C6-O7 173°; N5-C6-N8-C9 -158°; hydrogen bond N1-H···O12 2.11 Å                                   0.046
4          H13-N1-C2-O3 -171°; N1-C2-C4-N5 5°; C2-C4-N5-C6 90°; C4-N5-C6-O7 155°; N5-C6-N8-C9 -176°; hydrogen bond N11-H···O7 2.02 Å                                  0.086

C=C(C)CNC(=O)CBr:

conformer  shape                                                                    ΔE (eV)
1          C1-C2-C4-N5 -119°; C2-C4-N5-C6 -103°; C4-N5-C6-O7 -3°; N5-C6-C8-Br9 -7°  0.000
2          C1-C2-C4-N5 -122°; C2-C4-N5-C6 -103°; C4-N5-C6-O7 -2°; N5-C6-C8-Br9 -5°  0.000
3          C1-C2-C4-N5 -2°; C2-C4-N5-C6 102°; C4-N5-C6-O7 4°; N5-C6-C8-Br9 8°       0.013
4          C1-C2-C4-N5 -114°; C2-C4-N5-C6 90°; C4-N5-C6-O7 4°; N5-C6-C8-Br9 7°      0.049

CC(=O)c1cc(N)c(CO[C@@H]2CCC[C@@H]2C(F)(F)F)c(/C=N/O)c1:

conformer  shape                                                                                                                            ΔE (eV)
1          C1-C2-C4-C5 -1°; C5-C6-N7-H29 144°; C6-C8-C9-O10 70°; C8-C9-O10-C11 173°; C9-O10-C11-C12 -80°; hydrogen bond N7-H···O10 2.21 Å   0.000
2          C1-C2-C4-C5 179°; C5-C6-N7-H29 146°; C6-C8-C9-O10 63°; C8-C9-O10-C11 68°; C9-O10-C11-C12 -163°; hydrogen bond N7-H···O10 2.13 Å  0.035
3          C1-C2-C4-C5 -179°; C5-C6-N7-H29 -17°; C6-C8-C9-O10 -119°; C8-C9-O10-C11 61°; C9-O10-C11-C12 -144°                                0.070
4          C1-C2-C4-C5 -3°; C5-C6-N7-H29 -15°; C6-C8-C9-O10 -58°; C8-C9-O10-C11 -73°; C9-O10-C11-C12 -74°; hydrogen bond N7-H···O10 2.05 Å  0.080
5          C1-C2-C4-C5 -179°; C5-C6-N7-H29 145°; C6-C8-C9-O10 98°; C8-C9-O10-C11 166°; C9-O10-C11-C12 -151°                                 0.094